**Calculated conformers (isolated molecules, atoms numbered as in the SMILES, hydrogens last, machine-learned potential, ±0.1 kcal/mol)**

**CC(C)c1cc(/N=C/N2CC[C@@H]3CSCNC[C@]3(P(C)C)C2)[nH]n1**

conformer  shape                                                                      ΔE (kcal/mol)
1          C1-C2-C4-C5 68°; C5-C6-N7-C8 23°; N7-C8-N9-C10 -174°; C17-C18-P19-C20 42°  0.00
2          C1-C2-C4-C5 62°; C5-C6-N7-C8 -21°; N7-C8-N9-C10 -4°; C17-C18-P19-C20 -56°  0.21
3          C1-C2-C4-C5 64°; C5-C6-N7-C8 26°; N7-C8-N9-C10 4°; C17-C18-P19-C20 42°     0.23
4          C1-C2-C4-C5 -56°; C5-C6-N7-C8 -6°; N7-C8-N9-C10 -1°; C17-C18-P19-C20 -76°  0.31
5          C1-C2-C4-C5 131°; C5-C6-N7-C8 25°; N7-C8-N9-C10 1°; C17-C18-P19-C20 -61°   1.17

**CC(C)c1cc(/N=C\N2CC[C@@H]3CSCNC[C@]3(P(C)C)C2)[nH]n1**

conformer  shape                                                                         ΔE (kcal/mol)
1          C1-C2-C4-C5 109°; C5-C6-N7-C8 70°; N7-C8-N9-C10 19°; C17-C18-P19-C20 -177°    0.00
2          C1-C2-C4-C5 -68°; C5-C6-N7-C8 -67°; N7-C8-N9-C10 -13°; C17-C18-P19-C20 -177°  0.76
3          C1-C2-C4-C5 59°; C5-C6-N7-C8 69°; N7-C8-N9-C10 3°; C17-C18-P19-C20 -158°      1.59
4          C1-C2-C4-C5 66°; C5-C6-N7-C8 -74°; N7-C8-N9-C10 -21°; C17-C18-P19-C20 -157°   1.67

**C#CC/C=C\C=N\C(=C)C**

conformer  shape                                                   ΔE (kcal/mol)
1          C2-C3-C4-C5 -122°; C4-C5-C6-N7 180°; C6-N7-C8-C9 53°    0.00
2          C2-C3-C4-C5 126°; C4-C5-C6-N7 179°; C6-N7-C8-C9 -53°    0.00
3          C2-C3-C4-C5 -124°; C4-C5-C6-N7 -178°; C6-N7-C8-C9 -53°  0.00
4          C2-C3-C4-C5 -169°; C4-C5-C6-N7 -7°; C6-N7-C8-C9 -53°    1.04

**CNc1nsc(NC(=O)c2nccc3ccc4c(c23)CSCC4)n1**

conformer  shape                                                                  ΔE (kcal/mol)
1          C1-N2-C3-N4 15°; S5-C6-N7-C8 -3°; C6-N7-C8-O9 1°; N7-C8-C10-N11 27°    0.00
2          C1-N2-C3-N4 158°; S5-C6-N7-C8 -3°; C6-N7-C8-O9 2°; N7-C8-C10-N11 37°   1.11
3          C1-N2-C3-N4 158°; S5-C6-N7-C8 -3°; C6-N7-C8-O9 1°; N7-C8-C10-N11 28°   1.18
4          C1-N2-C3-N4 159°; S5-C6-N7-C8 -1°; C6-N7-C8-O9 0°; N7-C8-C10-N11 32°   1.21
5          C1-N2-C3-N4 -15°; S5-C6-N7-C8 4°; C6-N7-C8-O9 -2°; N7-C8-C10-N11 -30°  2.09

**OC(O)(COC(F)(F)F)c1ccncc1**

conformer  shape                                                                                                                     ΔE (kcal/mol)
1          H16-O1-C2-O3 65°; O1-C2-O3-H17 56°; O1-C2-C4-O5 52°; C2-C4-O5-C6 173°; C4-O5-C6-F7 58°                                    0.00
2          H16-O1-C2-O3 -65°; O1-C2-O3-H17 -58°; O1-C2-C4-O5 178°; C2-C4-O5-C6 171°; C4-O5-C6-F7 58°                                 1.47
3          H16-O1-C2-O3 64°; O1-C2-O3-H17 63°; O1-C2-C4-O5 -58°; C2-C4-O5-C6 124°; C4-O5-C6-F7 -178°                                 1.60
4          H16-O1-C2-O3 46°; O1-C2-O3-H17 72°; O1-C2-C4-O5 -177°; C2-C4-O5-C6 178°; C4-O5-C6-F7 60°                                  1.70
5          H16-O1-C2-O3 -51°; O1-C2-O3-H17 -69°; O1-C2-C4-O5 74°; C2-C4-O5-C6 -87°; C4-O5-C6-F7 95°; hydrogen bond O3-H···O5 2.27 Å  1.80

**CC#CC/N=C\CC#N**

conformer  shape                               ΔE (kcal/mol)
1          C3-C4-N5-C6 60°; N5-C6-C7-C8 -106°  0.00
2          C3-C4-N5-C6 65°; N5-C6-C7-C8 161°   0.36
3          C3-C4-N5-C6 66°; N5-C6-C7-C8 161°   0.37
4          C3-C4-N5-C6 170°; N5-C6-C7-C8 176°  2.18